**Electron affinities of radicals (calculated, gas phase, 298.15 K, ±2 kJ/mol)**

radical: anion, electron affinity (kJ/mol)
CCc1ccc2c(c1)[N]C(C)=N2: CCc1ccc2nc(C)[n-]c2c1, 289.3
CCC([N]C(=O)c1ccccc1)[N+](=O)[O-]: CCC([N-]C(=O)c1ccccc1)[N+](=O)[O-], 354.1
O=C[C](Cc1ccncc1)B(O)O: O=C[C-](Cc1ccncc1)B(O)O, 273.9
[O]B(O)C(C=O)Cc1ccncc1: O=CC(Cc1ccncc1)B([O-])O, 369.5
O=C([CH]C1CCCNC1)C1CCSCC1: O=C([CH-]C1CCCNC1)C1CCSCC1, 205.1
O=C(CC1CCC[N]C1)C1CCSCC1: O=C(CC1CCC[N-]C1)C1CCSCC1, 112.8
O=C(CC1CCCNC1)[C]1CCSCC1: O=C(CC1CCCNC1)[C-]1CCSCC1, 186.0
N#C[CH]C=CC(O)C(F)(F)F: N#C[CH-]C=CC(O)C(F)(F)F, 230.0
N#CCC=CC([O])C(F)(F)F: N#CCC=CC([O-])C(F)(F)F, 319.6
O=C[C]1CCC(Cl)C1: O=C[C-]1CCC(Cl)C1, 177.6
CC(C)C(C)CC[NH]: CC(C)C(C)CC[NH-], 80.8
[O]C(=O)CCO: O=C([O-])CCO, 370.9
O=C(O)[CH]CO: O=C(O)[CH-]CO, 200.1
CN(CC(F)(F)F)C(=O)[CH]F: CN(CC(F)(F)F)C(=O)[CH-]F, 175.6
Fc1ccc([S])cc1: Fc1ccc([S-])cc1, 234.9
[NH]CCCCCCS: [NH-]CCCCCCS, 87.3
NCCCCCC[S]: NCCCCCC[S-], 200.3